# Acidities of N#CCCc1ccncc1 (computed, isolated molecules, 298.15 K, from a machine-learned potential, ±2 kJ/mol)

{"ion_formed": "N#C[CH-]Cc1ccncc1", "atom": "C", "deprotonation_enthalpy_kj_per_mol": 1527.4}